Distorted molecules: calculated positions (Å), relaxed positions (Å), forces (meV/Å, ±9) and work on the way back, half of force times distance (meV); atoms in the order of the SMILES, hydrogens last

C=C[C@@H](CF)S/C=C\OC(C)=O

atom x y z x0 y0 z0 Fx Fy Fz work
C1 3.248 -1.264 1.318 3.170 -1.391 1.319 -4257 -2521 3238 328
C2 2.092 -0.900 2.070 2.112 -0.939 1.991 5840 2549 -6458 264
C3 1.445 0.410 1.722 1.486 0.409 1.821 4600 604 6395 411
C4 2.250 1.344 0.900 2.206 1.360 0.890 235 2629 1370 9
F5 3.611 1.536 1.338 3.483 1.624 1.366 -2013 105 -102 132
S6 -0.126 0.252 1.346 -0.253 0.266 1.278 -5487 -337 -2002 414
C7 -0.034 -0.660 -0.175 -0.037 -0.651 -0.194 3233 205 2163 -24
C8 -0.866 -0.641 -1.156 -0.944 -0.701 -1.168 -876 -4593 -4757 200
O9 -2.031 -0.062 -1.034 -2.101 0.040 -1.060 -1877 3359 2857 200
C10 -2.933 -0.052 -2.014 -3.000 -0.067 -2.080 -2148 2396 3366 -57
C11 -4.255 0.817 -1.774 -4.170 0.832 -1.831 8091 1863 -8212 592
O12 -2.743 -0.757 -2.885 -2.841 -0.779 -3.031 11 -3578 -6249 495
H13 3.384 -2.380 1.392 3.545 -2.388 1.495 821 1396 -147 53
H14 3.754 -0.670 0.621 3.704 -0.780 0.606 533 648 -694 -44
H15 1.680 -1.565 2.670 1.621 -1.581 2.713 -2102 -2719 2683 141
H16 1.374 0.878 2.852 1.387 0.887 2.799 -15 -400 -2475 64
H17 2.331 1.029 -0.063 2.299 0.937 -0.111 341 -1289 -2811 121
H18 1.656 2.312 0.803 1.668 2.304 0.832 1226 -795 631 20
H19 0.904 -1.203 -0.290 0.855 -1.256 -0.279 -352 -31 27 10
H20 -0.883 -1.487 -2.099 -0.852 -1.304 -2.056 641 2746 2675 319
H21 -4.419 0.644 -0.901 -4.561 0.667 -0.830 -3418 -1851 9864 572
H22 -4.769 0.606 -2.623 -4.933 0.643 -2.577 -2443 -743 -1604 150
H23 -3.794 1.800 -1.891 -3.841 1.868 -1.892 -583 356 239 26

Sum of the work: 4393 meV. Energy above the relaxed shape: 4344 meV

CC(=O)C/C=C\N(C)CCN

atom x y z x0 y0 z0 Fx Fy Fz work
C1 1.809 -3.033 -0.552 1.636 -2.937 -0.371 -1095 2462 3896 565
C2 0.450 -2.113 -0.582 0.387 -2.106 -0.474 2995 -9158 12808 565
O3 0.176 -1.391 -1.332 0.125 -1.461 -1.471 -3021 9906 -11971 562
C4 -0.559 -2.000 0.856 -0.499 -2.051 0.757 11461 -4936 1325 404
C5 0.146 -0.923 1.643 0.078 -0.972 1.642 -3716 -285 -2696 135
C6 -0.126 0.412 1.406 0.003 0.369 1.488 16476 -12822 15640 1980
N7 -0.832 0.955 0.743 -0.821 1.134 0.709 -9432 17770 -12434 1750
C8 -1.960 0.630 0.120 -1.989 0.592 0.054 -2055 -9608 -1061 247
C9 -0.352 2.432 0.410 -0.387 2.455 0.307 862 -539 -2940 130
C10 0.198 2.604 -1.114 0.149 2.505 -1.118 -2468 -15769 2269 836
N11 1.313 1.598 -1.228 1.290 1.608 -1.256 6558 15091 -3070 43
H12 2.361 -2.711 0.532 2.164 -2.698 0.551 -1522 -658 -2825 119
H13 2.488 -2.561 -1.359 2.278 -2.764 -1.228 -1107 -2171 790 388
H14 1.307 -4.031 -0.216 1.361 -3.992 -0.325 1856 970 -1839 169
H15 -0.549 -3.157 1.130 -0.472 -3.005 1.280 505 2305 826 257
H16 -1.430 -1.950 0.594 -1.517 -1.862 0.433 -9308 1625 -3308 743
H17 0.704 -1.226 2.429 0.775 -1.304 2.398 1850 -437 2217 48
H18 0.610 0.921 2.098 0.673 0.968 2.094 -998 379 -1023 -20
H19 -2.444 -0.189 0.860 -2.554 -0.011 0.764 126 2160 -1512 258
H20 -2.570 1.323 -0.233 -2.619 1.425 -0.259 -2472 3559 -606 250
H21 -1.887 -0.111 -0.859 -1.752 -0.017 -0.823 588 1592 1902 149
H22 0.398 2.922 1.041 0.402 2.770 0.989 418 -1610 311 115
H23 -1.006 3.248 0.381 -1.225 3.150 0.400 -2822 295 570 300
H24 -0.521 2.411 -1.917 -0.669 2.284 -1.815 -602 -181 517 82
H25 0.347 3.463 -1.140 0.476 3.525 -1.320 3837 13517 -664 726
H26 1.872 1.767 -2.170 1.736 1.753 -2.152 -1707 -830 2684 146
H27 0.987 0.826 -1.192 0.972 0.646 -1.255 -5208 -12628 195 1169

Sum of the work: 12118 meV. Energy above the relaxed shape: 11297 meV